**Bond dissociation enthalpies, computed (gas phase, 298.15 K, ±0.4 kcal/mol)**

**FC(F)C1CC1CCl**

| bond | radicals formed | bond dissociation enthalpy (kcal/mol) |
| --- | --- | --- |
| C-F | [F] + F[CH]C1CC1CCl | 119.4 |
| C-H | FC(F)C1[CH]C1CCl + [H] | 110.3 |
| C-H | FC(F)[C]1CC1CCl + [H] | 109.8 |
| C-H | FC(F)C1C[C]1CCl + [H] | 107.0 |
| C-C | F[CH]F + ClCC1[CH]C1 | 104.5 |
| C-H | F[C](F)C1CC1CCl + [H] | 100.6 |
| C-C | FC(F)C1[CH]C1 + [CH2]Cl | 98.1 |
| C-H | FC(F)C1CC1[CH]Cl + [H] | 95.9 |
| C-Cl | [CH2]C1CC1C(F)F + [Cl] | 82.3 |

**FC(F)C1CC1[SiH3]**

| bond | radicals formed | bond dissociation enthalpy (kcal/mol) |
| --- | --- | --- |
| C-F | [F] + F[CH]C1CC1[SiH3] | 118.9 |
| C-H | FC(F)C1[CH]C1[SiH3] + [H] | 108.5 |
| C-H | FC(F)[C]1CC1[SiH3] + [H] | 108.2 |
| C-C | F[CH]F + [SiH3]C1[CH]C1 | 103.4 |
| C-H | FC(F)C1C[C]1[SiH3] + [H] | 103.1 |
| C-H | F[C](F)C1CC1[SiH3] + [H] | 100.0 |
| C-Si | FC(F)C1[CH]C1 + [SiH3] | 95.5 |
| Si-H | FC(F)C1CC1[SiH2] + [H] | 92.3 |

**FC1CC1**

| bond | radicals formed | bond dissociation enthalpy (kcal/mol) |
| --- | --- | --- |
| C-F | [F] + [CH]1CC1 | 119.8 |
| C-H | FC1[CH]C1 + [H] | 108.6 |
| C-H | F[C]1CC1 + [H] | 107.3 |

**N#CC1CC1**

| bond | radicals formed | bond dissociation enthalpy (kcal/mol) |
| --- | --- | --- |
| C-C | [C]#N + [CH]1CC1 | 129.9 |
| C-H | N#CC1[CH]C1 + [H] | 109.7 |
| C-H | N#C[C]1CC1 + [H] | 103.5 |

**N#CC1CC1CO**

| bond | radicals formed | bond dissociation enthalpy (kcal/mol) |
| --- | --- | --- |
| C-C | [C]#N + OCC1[CH]C1 | 130.4 |
| C-H | N#CC1[CH]C1CO + [H] | 110.5 |
| C-H | N#CC1C[C]1CO + [H] | 107.8 |
| O-H | N#CC1CC1C[O] + [H] | 105.5 |
| C-H | N#C[C]1CC1CO + [H] | 103.8 |
| C-C | N#CC1[CH]C1 + [CH2]O | 97.4 |
| C-H | N#CC1CC1[CH]O + [H] | 93.5 |
| C-O | [CH2]C1CC1C#N + [OH] | 92.5 |

**N#CCC1CC1**

| bond | radicals formed | bond dissociation enthalpy (kcal/mol) |
| --- | --- | --- |
| C-C | [C]#N + [CH2]C1CC1 | 118.1 |
| C-H | N#CCC1[CH]C1 + [H] | 109.1 |
| C-H | N#CC[C]1CC1 + [H] | 107.4 |
| C-C | [CH2]C#N + [CH]1CC1 | 92.2 |
| C-H | N#C[CH]C1CC1 + [H] | 89.5 |

**N#CCC1CC1C(=O)O**

| bond | radicals formed | bond dissociation enthalpy (kcal/mol) |
| --- | --- | --- |
| C-C | [C]#N + [CH2]C1CC1C(=O)O | 117.4 |
| C-H | N#CCC1[CH]C1C(=O)O + [H] | 110.4 |
| O-H | N#CCC1CC1C([O])=O + [H] | 110.3 |
| C-O | N#CCC1CC1[C]=O + [OH] | 110.0 |
| C-H | N#CCC1C[C]1C(=O)O + [H] | 108.8 |
| C-H | N#CC[C]1CC1C(=O)O + [H] | 107.8 |
| C-C | N#CCC1[CH]C1 + O=[C]O | 104.0 |
| C-C | [CH2]C#N + O=C(O)C1[CH]C1 | 92.5 |
| C-H | N#C[CH]C1CC1C(=O)O + [H] | 90.1 |

**NC(=O)C1CC1**

| bond | radicals formed | bond dissociation enthalpy (kcal/mol) |
| --- | --- | --- |
| N-H | [NH]C(=O)C1CC1 + [H] | 111.8 |
| C-H | NC(=O)C1[CH]C1 + [H] | 109.4 |
| C-H | NC(=O)[C]1CC1 + [H] | 107.9 |
| C-N | [NH2] + O=[C]C1CC1 | 98.9 |
| C-C | N[C]=O + [CH]1CC1 | 98.7 |